Bond dissociation enthalpy by substituent, computed (isolated molecules, 298.15 K, ±0.5 kcal/mol)

substituent,molecule,product,bond dissociation enthalpy (kcal/mol)
vinyl,C=CCC(C)CCN,[CH2]C=C + C[CH]CCN,72.8
amino,CC(CN)CCN,C[CH]CCN + [CH2]N,80.1
formyl,CC(CC=O)CCN,C[CH]CCN + [CH2]C=O,81.5
acetyl,CC(=O)CC(C)CCN,[CH2]C(C)=O + C[CH]CCN,83.2
tert-butyl,CC(CCN)CC(C)(C)C,C[CH]CCN + [CH2]C(C)(C)C,85.4
carbamoyl,CC(CCN)CC(N)=O,C[CH]CCN + [CH2]C(N)=O,85.8
isopropyl,CC(C)CC(C)CCN,[CH2]C(C)C + C[CH]CCN,86.4
acetoxy,CC(=O)OCC(C)CCN,[CH2]OC(C)=O + C[CH]CCN,87.6
benzyl,CC(CCN)CCc1ccccc1,C[CH]CCN + [CH2]Cc1ccccc1,87.8
chloro,CC(CCl)CCN,C[CH]CCN + [CH2]Cl,87.9
hydroxymethyl,CC(CCN)CCO,C[CH]CCN + [CH2]CO,88.9
methylsulfonyl,CC(CCN)CS(C)(=O)=O,C[CH]CCN + [CH2]S(C)(=O)=O,91.5

substituent,molecule,product,bond dissociation enthalpy (kcal/mol)
4-methoxyphenyl,COCC(c1ccccc1)c1ccc(OC)cc1,COC[C](c1ccccc1)c1ccc(OC)cc1 + [H],84.1
4-pyridyl,COCC(c1ccccc1)c1ccncc1,COC[C](c1ccccc1)c1ccncc1 + [H],84.8
dihydroxyboryl,COCC(B(O)O)c1ccccc1,COC[C](B(O)O)c1ccccc1 + [H],86.1
methyl,COCC(C)c1ccccc1,COC[C](C)c1ccccc1 + [H],88.4
cyclobutyl,COCC(c1ccccc1)C1CCC1,COC[C](c1ccccc1)C1CCC1 + [H],88.8
H,COCCc1ccccc1,COC[CH]c1ccccc1 + [H],89.3
acetoxy,COCC(OC(C)=O)c1ccccc1,COC[C](OC(C)=O)c1ccccc1 + [H],89.9

substituent,molecule,product,bond dissociation enthalpy (kcal/mol)
carbamoyl,CS(=O)(=O)c1ccc(C(N)=O)cc1,CS(=O)(=O)c1c[c]c(C(N)=O)cc1 + [H],111.4
tert-butyl,CC(C)(C)c1ccc(S(C)(=O)=O)cc1,CC(C)(C)c1[c]cc(S(C)(=O)=O)cc1 + [H],111.8
methylthio,CSc1ccc(S(C)(=O)=O)cc1,CSc1[c]cc(S(C)(=O)=O)cc1 + [H],112.6
ethyl,CCc1ccc(S(C)(=O)=O)cc1,CCc1[c]cc(S(C)(=O)=O)cc1 + [H],113.0
mercapto,CS(=O)(=O)c1ccc(S)cc1,CS(=O)(=O)c1c[c]c(S)cc1 + [H],113.3
acetamido,CC(=O)Nc1ccc(S(C)(=O)=O)cc1,CC(=O)Nc1[c]cc(S(C)(=O)=O)cc1 + [H],113.4
dimethoxyphosphoryl,COP(=O)(OC)c1ccc(S(C)(=O)=O)cc1,COP(=O)(OC)c1[c]cc(S(C)(=O)=O)cc1 + [H],113.7
acetoxy,CC(=O)Oc1ccc(S(C)(=O)=O)cc1,CC(=O)Oc1[c]cc(S(C)(=O)=O)cc1 + [H],114.0
trifluoromethyl,CS(=O)(=O)c1ccc(C(F)(F)F)cc1,CS(=O)(=O)c1c[c]c(C(F)(F)F)cc1 + [H],114.7
methylsulfonyl,CS(=O)(=O)c1ccc(S(C)(=O)=O)cc1,CS(=O)(=O)c1[c]cc(S(C)(=O)=O)cc1 + [H],114.8
chloro,CS(=O)(=O)c1ccc(Cl)cc1,CS(=O)(=O)c1c[c]c(Cl)cc1 + [H],115.0
dimethoxyphosphoryloxy,COP(=O)(OC)Oc1ccc(S(C)(=O)=O)cc1,COP(=O)(OC)Oc1[c]cc(S(C)(=O)=O)cc1 + [H],115.2